# Conformers (computed, isolated molecules, atoms numbered as in the SMILES, hydrogens last, ±0.1 kcal/mol)

## O=C(O)C[C@H]1C[C@@H]1C(F)F

conformer,shape,ΔE (kcal/mol)
1,O1-C2-O3-H11 0°; O1-C2-C4-C5 6°; C2-C4-C5-C6 -149°; C6-C7-C8-F9 -32°,0.00
2,O1-C2-O3-H11 0°; O1-C2-C4-C5 6°; C2-C4-C5-C6 88°; C6-C7-C8-F9 88°,0.62
3,O1-C2-O3-H11 -2°; O1-C2-C4-C5 110°; C2-C4-C5-C6 -145°; C6-C7-C8-F9 -33°,1.01
4,O1-C2-O3-H11 -1°; O1-C2-C4-C5 -15°; C2-C4-C5-C6 -161°; C6-C7-C8-F9 -159°,1.11
5,O1-C2-O3-H11 0°; O1-C2-C4-C5 -3°; C2-C4-C5-C6 -37°; C6-C7-C8-F9 -35°,1.23

18
O=C(O)C[C@H]1C[C@@H]1C(F)F conformer 1, 0.00 kcal/mol
O 0.447 1.768 1.515
C -0.303 2.074 0.627
O -0.671 3.350 0.390
C -0.937 1.127 -0.359
C -0.653 -0.306 -0.026
C -0.541 -1.334 -1.116
C 0.685 -0.873 -0.381
C 1.368 -1.778 0.586
F 0.468 -2.597 1.197
F 2.252 -2.584 -0.066
H -0.216 3.890 1.049
H -0.550 1.383 -1.348
H -2.007 1.335 -0.390
H -1.070 -0.658 0.907
H -0.905 -2.326 -0.904
H -0.652 -1.005 -2.139
H 1.371 -0.222 -0.905
H 1.914 -1.244 1.362

18
O=C(O)C[C@H]1C[C@@H]1C(F)F conformer 2, 0.62 kcal/mol
O -1.900 -1.999 0.828
C -1.357 -2.036 -0.243
O -1.482 -3.079 -1.090
C -0.484 -0.958 -0.828
C -0.234 0.157 0.143
C 0.926 0.075 1.088
C 0.959 1.042 -0.063
C 0.812 2.489 0.232
F 2.022 3.054 0.492
F 0.303 3.148 -0.845
H -2.065 -3.713 -0.654
H -0.973 -0.597 -1.735
H 0.452 -1.417 -1.150
H -1.125 0.633 0.529
H 0.800 0.477 2.082
H 1.570 -0.789 1.025
H 1.618 0.828 -0.894
H 0.159 2.685 1.084

18
O=C(O)C[C@H]1C[C@@H]1C(F)F conformer 3, 1.01 kcal/mol
O -1.738 2.103 1.049
C -1.627 0.911 1.162
O -1.466 0.302 2.354
C -1.611 -0.078 0.029
C -0.230 -0.665 -0.138
C 0.276 -0.995 -1.511
C 0.829 0.190 -0.767
C 2.220 0.145 -0.234
F 2.554 -1.121 0.138
F 2.317 0.920 0.881
H -1.431 1.003 3.017
H -1.911 0.453 -0.871
H -2.332 -0.870 0.231
H 0.102 -1.312 0.661
H 0.913 -1.861 -1.608
H -0.369 -0.792 -2.352
H 0.531 1.175 -1.101
H 2.973 0.491 -0.941

18
O=C(O)C[C@H]1C[C@@H]1C(F)F conformer 4, 1.11 kcal/mol
O 0.441 0.619 2.468
C -0.439 -0.155 2.208
O -1.475 -0.392 3.040
C -0.529 -1.001 0.966
C 0.406 -0.535 -0.111
C 0.165 -0.960 -1.527
C -0.086 0.465 -1.116
C 0.855 1.506 -1.601
F 0.788 2.615 -0.820
F 0.522 1.901 -2.862
H -1.327 0.158 3.820
H -1.562 -1.006 0.618
H -0.302 -2.028 1.265
H 1.437 -0.426 0.198
H 1.023 -1.157 -2.153
H -0.699 -1.572 -1.735
H -1.111 0.799 -1.040
H 1.892 1.168 -1.620

## O=C(O)C[C@H]1C[C@H]1C1CCC1

conformer,shape,ΔE (kcal/mol)
1,O1-C2-O3-H12 -1°; O1-C2-C4-C5 -12°; C2-C4-C5-C6 -154°; C6-C7-C8-C9 -98°,0.00
2,O1-C2-O3-H12 1°; O1-C2-C4-C5 10°; C2-C4-C5-C6 89°; C6-C7-C8-C9 157°,0.62
3,O1-C2-O3-H12 0°; O1-C2-C4-C5 -4°; C2-C4-C5-C6 -145°; C6-C7-C8-C9 -85°,0.95
4,O1-C2-O3-H12 1°; O1-C2-C4-C5 10°; C2-C4-C5-C6 89°; C6-C7-C8-C9 -101°,1.59